Heats of reaction (calculated, isolated molecules, 298.15 K, ±0.8 kcal/mol):

reaction,type,ΔH (kcal/mol),Gibbs energy of reaction (kcal/mol)
CSc1cocc1C(F)(F)F + hydrogen peroxide (OO) -> CS(=O)c1cocc1C(F)(F)F + water (O),oxidation of the sulfur atom with hydrogen peroxide,-48.9,-47.2
C=CCCC(C(=O)O)c1ccc(C(F)(F)F)cc1 + chlorine (ClCl) -> C=CCCC(C(=O)O)c1ccc(C(F)(F)F)c(Cl)c1 + hydrogen chloride (Cl),chlorination of the aromatic ring,-24.7,-24.1
CC(=O)NCNCCc1ccccc1 + chlorine (ClCl) -> CC(=O)NCNCCc1ccc(Cl)cc1 + hydrogen chloride (Cl),chlorination of the aromatic ring,-29.7,-29.0